Computed reaction enthalpies from bond strengths (gas phase, 298.15 K, bond dissociation enthalpies in kJ/mol, from a machine-learned potential, ±3 kJ/mol)

COC(=O)c1ccc2cc(N)oc2c1 + ClCl (chlorine) -> Cl (hydrogen chloride) + COC(=O)c1cc(Cl)c2cc(N)oc2c1
Broken: H-C in COC(=O)c1ccc2cc(N)oc2c1 475.5, Cl-Cl in ClCl (chlorine) 242.0
Formed: H-Cl in Cl (hydrogen chloride) 431.1, C-Cl in COC(=O)c1cc(Cl)c2cc(N)oc2c1 410.2
ΔH = 717.5 - 841.3 = -123.8 kJ/mol